Proton affinities, computed (isolated molecules, 298.15 K, ±2 kJ/mol)

**NCC1C=CC2=CC=CC21**

ion formed	atom	proton affinity (kJ/mol)
[NH3+]CC1C=CC2=CC=CC21	N	957

**C=CC(OC(C)=N)OC(F)(F)F**

ion formed	atom	proton affinity (kJ/mol)
C=CC(OC(C)=[NH2+])OC(F)(F)F	N	928
C=CC(OC(F)(F)F)[OH+]C(C)=N	O	757

**CN(C)c1cccc(CCN)c1**

ion formed	atom	proton affinity (kJ/mol)
C[NH+](C)c1cccc(CCN)c1	N	960
CN(C)c1cccc(CC[NH3+])c1	N	956

**COc1cccc(O)n1**

ion formed	atom	proton affinity (kJ/mol)
COc1cccc(O)[nH+]1	N	920
C[OH+]c1cccc(O)n1	O	775
COc1cccc([OH2+])n1	O	745

**O=C(NCC(F)(F)F)OCC1CC1**

ion formed	atom	proton affinity (kJ/mol)
[OH+]=C(NCC(F)(F)F)OCC1CC1	O	857
O=C(NCC(F)(F)F)[OH+]CC1CC1	O	755

**CCC(=O)C(=O)CCCO**

ion formed	atom	proton affinity (kJ/mol)
CCC(=O)C(=[OH+])CCCO	O	866
CCC(=[OH+])C(=O)CCCO	O	861

**C=CCNS(=O)(=O)c1cccc(C(=O)OC)c1**

ion formed	atom	proton affinity (kJ/mol)
C=CCNS(=O)(=O)c1cccc(C(=[OH+])OC)c1	O	833
C=CCNS(=O)(=[OH+])c1cccc(C(=O)OC)c1	O	832
C=CCNS(=O)(=O)c1cccc(C(=O)[OH+]C)c1	O	764

**CC(=O)NCC(=O)c1cccc(C(=O)O)c1**

ion formed	atom	proton affinity (kJ/mol)
CC(=[OH+])NCC(=O)c1cccc(C(=O)O)c1	O	910
CC(=O)NCC(=O)c1cccc(C(O)=[OH+])c1	O	880

**OCCCOCCCO**

ion formed	atom	proton affinity (kJ/mol)
OCCCOCCC[OH2+]	O	912
OCCC[OH+]CCCO	O	909

**NNc1nccnn1**

ion formed	atom	proton affinity (kJ/mol)
NNc1nccn[nH+]1	N	941
NNc1ncc[nH+]n1	N	900
NNc1nncc[nH+]1	N	894
[NH3+]Nc1nccnn1	N	866
N[NH2+]c1nccnn1	N	829

**Nc1cc(C(=O)Nc2ccccn2)ccn1**

ion formed	atom	proton affinity (kJ/mol)
Nc1cc(C(=O)Nc2cccc[nH+]2)ccn1	N	961
Nc1cc(C(=O)Nc2ccccn2)cc[nH+]1	N	941
Nc1cc(C(=[OH+])Nc2ccccn2)ccn1	O	933
[NH3+]c1cc(C(=O)Nc2ccccn2)ccn1	N	869